Conformers, computed (isolated molecules, atoms numbered as in the SMILES, hydrogens last, ±0.4 kJ/mol)

O=CCC(CF)CF:

conformer: shape | ΔE (kJ/mol)
1: O1-C2-C3-C4 2°; C2-C3-C4-C5 -166°; C3-C4-C5-F6 60°; C3-C4-C7-F8 62° | 0.00
2: O1-C2-C3-C4 -1°; C2-C3-C4-C5 -72°; C3-C4-C5-F6 179°; C3-C4-C7-F8 -59° | 4.14
3: O1-C2-C3-C4 -5°; C2-C3-C4-C5 60°; C3-C4-C5-F6 165°; C3-C4-C7-F8 -59° | 5.38
4: O1-C2-C3-C4 6°; C2-C3-C4-C5 -163°; C3-C4-C5-F6 -54°; C3-C4-C7-F8 54° | 8.31
5: O1-C2-C3-C4 82°; C2-C3-C4-C5 70°; C3-C4-C5-F6 -57°; C3-C4-C7-F8 -170° | 9.78

Cc1ccc(NC(=S)NC(=O)O)cc1:

1: C4-C5-N6-C7 -178°; C5-N6-C7-S8 0°; N6-C7-N9-C10 0°; C7-N9-C10-O11 0°; N9-C10-O12-H22 -180°; hydrogen bond N6-H···O11 1.82 Å | 0.00
2: C4-C5-N6-C7 118°; C5-N6-C7-S8 -180°; N6-C7-N9-C10 178°; C7-N9-C10-O11 -179°; N9-C10-O12-H22 1° | 10.13
3: C4-C5-N6-C7 179°; C5-N6-C7-S8 0°; N6-C7-N9-C10 0°; C7-N9-C10-O11 -179°; N9-C10-O12-H22 -180° | 23.66
4: C4-C5-N6-C7 2°; C5-N6-C7-S8 1°; N6-C7-N9-C10 1°; C7-N9-C10-O11 -1°; N9-C10-O12-H22 0°; hydrogen bond N6-H···O11 1.80 Å | 27.03

Cc1ccc2ccc(C(=O)O)nc2c1:

1: C7-C8-C9-O10 0°; C8-C9-O11-H22 0°; hydrogen bond O11-H···N12 1.97 Å | 0.00
2: C7-C8-C9-O10 1°; C8-C9-O11-H22 180° | 16.63
3: C7-C8-C9-O10 179°; C8-C9-O11-H22 180° | 22.93